# Acidities (calculated, gas phase, 298.15 K, ±0.5 kcal/mol)

## O=C(O)CCP(=O)(O)O

ion formed	atom	deprotonation enthalpy (kcal/mol)
O=C(O)CCP(=O)([O-])O	O	315.7

## CC(=O)Nc1ccccc1

ion formed	atom	deprotonation enthalpy (kcal/mol)
CC(=O)[N-]c1ccccc1	N	348.8
[CH2-]C(=O)Nc1ccccc1	C	367.4